Calculated acidities (isolated molecules, 298.15 K, machine-learned potential, ±0.6 kcal/mol)

N#Cc1ccc(C2C(=O)OCC2N)cc1

ion formed	atom	deprotonation enthalpy (kcal/mol)
N#Cc1ccc([C-]2C(=O)OCC2N)cc1	C	332.6
N#Cc1ccc(C2C(=O)OCC2[NH-])cc1	N	364.2

CC(C)c1ccc(Cc2ccccc2)[nH]1

ion formed	atom	deprotonation enthalpy (kcal/mol)
CC(C)c1ccc(Cc2ccccc2)[n-]1	N	352.8

N#CCNC(=O)OCCl

ion formed	atom	deprotonation enthalpy (kcal/mol)
N#CC[N-]C(=O)OCCl	N	336.8
N#C[CH-]NC(=O)OCCl	C	358.9

CC(=O)c1cccc2cc(O)[nH]c12

ion formed	atom	deprotonation enthalpy (kcal/mol)
CC(=O)c1cccc2cc([O-])[nH]c12	O	331.9
CC(=O)c1cccc2cc(O)[n-]c12	N	338.7
[CH2-]C(=O)c1cccc2cc(O)[nH]c12	C	358.2